Calculated geometry (isolated molecules, Å, at the energy minimum):

OCC1=NNCC1, C4H8N2O

15
OCC1=NNCC1
O 2.431 1.004 -1.082
H -0.381 -0.208 1.906
H 2.287 -0.888 -0.314
C 1.937 0.126 -0.102
N -1.593 0.802 -0.417
N -0.238 0.915 -0.772
H 2.332 0.400 0.883
C -0.399 -0.673 0.918
H -2.149 0.915 -1.252
C 0.448 0.127 -0.036
C -1.757 -0.506 0.240
H -0.085 -1.710 1.018
H 1.671 1.483 -1.430
H -2.595 -0.483 0.931
H -1.909 -1.304 -0.493

Rotational constants (GHz): 6.498, 1.894, 1.527

c1coc(C2=NNCC2)c1, C7H8N2O

18
c1coc(C2=NNCC2)c1
N 0.525 1.657 -0.225
N 0.846 2.067 -1.522
H 0.580 3.034 -1.631
H -0.963 -3.204 1.997
C 0.227 -0.161 -1.663
H -0.838 1.433 -2.661
C -0.067 -0.046 2.258
C -0.077 -0.344 0.929
C -0.666 -2.173 1.974
H -0.604 -0.828 -1.871
H 0.186 0.909 2.681
O -0.442 -1.647 0.741
H 1.159 -0.711 -1.816
C 0.201 0.412 -0.268
H 0.748 1.092 -3.396
H -0.559 -1.387 3.996
C 0.198 1.138 -2.461
C -0.454 -1.240 2.937

Rotational constants (GHz): 4.288, 0.841, 0.713

C#CCn1cccc1, C7H7N

15
C#CCn1cccc1
C -0.005 1.427 -0.046
H 1.345 -1.423 -1.081
H 2.194 -0.026 -0.443
H -1.726 2.771 -0.045
C 1.330 -0.672 -0.292
C -1.080 -0.350 -0.869
C -1.312 1.799 -0.244
H -1.184 -1.366 -1.207
C 1.505 -1.868 2.088
C 1.427 -1.329 1.015
H 1.568 -2.340 3.037
H -3.034 0.610 -1.045
H 0.837 1.975 0.340
C -1.996 0.669 -0.767
N 0.132 0.123 -0.441

Rotational constants (GHz): 5.266, 1.324, 1.269

C#Cn1cccc1, C6H5N

12
C#Cn1cccc1
H -0.522 0.167 -3.986
H -1.009 0.082 2.707
C -0.381 0.124 -2.936
C -0.484 0.028 1.770
N -0.050 0.017 -0.408
C -0.222 0.073 -1.745
C -1.056 0.139 0.535
H 1.659 -0.293 2.351
H 2.062 -0.289 -0.331
H -2.072 0.292 0.221
C 0.917 -0.168 1.583
C 1.158 -0.172 0.239

Rotational constants (GHz): 9.125, 2.060, 1.681

C=CCn1cccc1, C7H9N

17
C=CCn1cccc1
C 0.238 0.290 -2.295
C -0.243 -0.609 -1.375
C -1.473 0.743 1.499
H 2.022 0.841 0.437
H 1.870 1.810 -2.091
H -1.126 -0.862 2.804
H -0.184 -2.121 0.819
H -0.103 0.395 -3.310
C -0.877 -0.390 1.861
H 1.082 -1.207 1.608
C 1.269 1.031 -1.658
N 0.462 -0.453 -0.211
H -1.023 -1.347 -1.446
C 1.375 0.554 -0.373
H -1.237 1.225 0.559
H -2.211 1.208 2.135
C 0.157 -1.107 1.038

Rotational constants (GHz): 4.438, 1.495, 1.487